Calculated geometry and vibrations (gas phase, Å, at the energy minimum)

O=C(Nc1cccc2c1CCC2)N[C@@H]1CCCCN1, C15H21N3O

40
O=C(Nc1cccc2c1CCC2)N[C@@H]1CCCCN1
O -2.32 1.67 -2.21
C -1.23 1.26 -1.87
N -0.85 0.93 -0.60
C -1.65 0.92 0.55
C -3.00 1.31 0.58
C -3.71 1.24 1.78
C -3.12 0.80 2.96
C -1.78 0.42 2.92
C -1.06 0.49 1.74
C 0.36 0.00 1.95
C 0.51 0.07 3.48
C -0.92 -0.12 4.03
N -0.20 1.15 -2.80
C 0.90 0.19 -2.73
C 0.46 -1.26 -2.57
C 1.68 -2.18 -2.47
C 2.59 -1.72 -1.35
C 2.98 -0.26 -1.56
N 1.77 0.57 -1.62
H 0.13 0.71 -0.49
H -3.47 1.65 -0.32
H -4.74 1.55 1.78
H -3.68 0.76 3.88
H 1.11 0.60 1.43
H 0.46 -1.03 1.59
H 1.22 -0.66 3.87
H 0.86 1.06 3.75
H -1.07 0.39 4.98
H -1.14 -1.18 4.19
H -0.56 1.31 -3.73
H 1.43 0.29 -3.69
H -0.15 -1.35 -1.67
H -0.16 -1.53 -3.43
H 1.35 -3.21 -2.31
H 2.23 -2.16 -3.41
H 2.08 -1.81 -0.38
H 3.50 -2.33 -1.30
H 3.57 -0.18 -2.48
H 3.59 0.10 -0.74
H 2.02 1.54 -1.74

Frequencies (harmonic, cm-1): 19, 35, 62, 82, 108, 125, 146, 172, 195, 241, 250, 261, 277, 320, 346, 373, 434, 445, 466, 499, 507, 532, 538, 554, 574, 607, 646, 713, 724, 748, 782, 789, 794, 823, 835, 841, 872, 875, 894, 903, 916, 929, 936, 944, 959, 994, 1024, 1028, 1060, 1062, 1076, 1082, 1092, 1142, 1154, 1156, 1173, 1178, 1180, 1197, 1208, 1245, 1249, 1273, 1276, 1300, 1303, 1307, 1324, 1333, 1348, 1349, 1364, 1370, 1374, 1390, 1404, 1425, 1464, 1478, 1481, 1486, 1491, 1493, 1494, 1502, 1508, 1515, 1516, 1607, 1642, 1664, 1768, 2955, 2958, 3006, 3022, 3027, 3039, 3048, 3052, 3068, 3086, 3090, 3092, 3093, 3100, 3112, 3179, 3196, 3251, 3454, 3507, 3624
Zero-point energy: 919 kJ/mol
Entropy at 298.15 K (vibrations below 60 cm^-1 counted as 60): 538.8 J/(mol K)
Rotational constants (GHz): 0.573, 0.267, 0.200

O=C(Nc1cccc2c1CCCCC2)c1ccnc2ccnnc12, C19H18N4O

42
O=C(Nc1cccc2c1CCCCC2)c1ccnc2ccnnc12
O 2.98 -1.84 -0.78
C 2.16 -0.96 -1.01
N 1.01 -0.74 -0.33
C 0.53 -1.42 0.81
C 1.34 -2.29 1.54
C 0.85 -2.87 2.70
C -0.44 -2.57 3.14
C -1.25 -1.71 2.41
C -0.79 -1.15 1.21
C -1.70 -0.25 0.42
C -1.94 1.12 1.09
C -3.01 1.07 2.17
C -2.74 0.13 3.34
C -2.61 -1.35 2.95
C 2.42 -0.01 -2.17
C 3.60 -0.20 -2.85
C 3.95 0.64 -3.93
N 3.22 1.64 -4.37
C 2.05 1.85 -3.71
C 1.21 2.89 -4.12
C 0.03 3.08 -3.43
N -0.35 2.30 -2.39
N 0.42 1.33 -2.00
C 1.60 1.07 -2.62
H 0.46 0.03 -0.69
H 2.34 -2.49 1.20
H 1.48 -3.54 3.26
H -0.81 -3.01 4.05
H -2.67 -0.75 0.30
H -1.33 -0.10 -0.59
H -2.25 1.83 0.32
H -1.00 1.48 1.50
H -3.96 0.78 1.71
H -3.16 2.08 2.57
H -3.56 0.23 4.05
H -1.83 0.43 3.86
H -3.40 -1.60 2.22
H -2.80 -1.97 3.83
H 4.25 -1.00 -2.54
H 4.88 0.46 -4.45
H 1.49 3.52 -4.95
H -0.67 3.86 -3.69

Frequencies (harmonic, cm-1): 16, 31, 43, 74, 88, 102, 125, 156, 179, 214, 218, 240, 259, 282, 309, 353, 362, 378, 398, 406, 460, 476, 481, 499, 502, 529, 533, 548, 568, 595, 619, 668, 673, 706, 755, 759, 790, 800, 806, 814, 832, 835, 850, 859, 869, 876, 898, 916, 918, 923, 949, 982, 994, 1000, 1010, 1014, 1036, 1046, 1070, 1078, 1096, 1110, 1116, 1147, 1161, 1187, 1196, 1198, 1213, 1230, 1232, 1274, 1281, 1285, 1292, 1308, 1318, 1327, 1350, 1366, 1371, 1378, 1392, 1396, 1400, 1420, 1452, 1484, 1487, 1489, 1496, 1500, 1509, 1525, 1529, 1600, 1614, 1616, 1635, 1636, 1668, 1736, 3011, 3020, 3024, 3025, 3034, 3064, 3071, 3077, 3081, 3109, 3174, 3174, 3196, 3206, 3217, 3221, 3256, 3407
Zero-point energy: 898 kJ/mol
Entropy at 298.15 K (vibrations below 60 cm^-1 counted as 60): 579.7 J/(mol K)
Rotational constants (GHz): 0.447, 0.155, 0.117

O=C(Nc1cccc2c1NC2)NC1CCCCC1, C14H19N3O

37
O=C(Nc1cccc2c1NC2)NC1CCCCC1
O -2.49 -0.37 -2.20
C -1.77 -0.54 -1.22
N -1.85 -1.75 -0.52
C -1.45 -1.98 0.80
C -2.33 -2.52 1.75
C -1.95 -2.80 3.07
C -0.65 -2.53 3.54
C 0.21 -2.02 2.59
C -0.17 -1.76 1.29
N 1.08 -1.18 0.88
C 1.61 -1.53 2.26
N -0.89 0.38 -0.76
C -0.72 1.63 -1.50
C 0.17 1.44 -2.73
C 1.62 1.14 -2.35
C 2.18 2.24 -1.44
C 1.32 2.41 -0.20
C -0.14 2.69 -0.57
H -2.67 -2.26 -0.82
H -3.35 -2.73 1.45
H -2.68 -3.21 3.74
H -0.37 -2.74 4.56
H 1.54 -1.66 0.12
H 2.37 -2.31 2.24
H 1.97 -0.66 2.79
H -0.19 0.12 -0.09
H -1.71 1.93 -1.83
H -0.25 0.65 -3.35
H 0.14 2.36 -3.32
H 2.23 1.03 -3.24
H 1.66 0.18 -1.82
H 2.20 3.18 -2.00
H 3.21 2.01 -1.16
H 1.38 1.51 0.41
H 1.70 3.23 0.42
H -0.76 2.77 0.32
H -0.19 3.65 -1.10

Frequencies (harmonic, cm-1): 27, 36, 62, 83, 96, 122, 188, 216, 222, 241, 254, 272, 312, 378, 392, 403, 469, 473, 490, 505, 532, 544, 568, 592, 637, 654, 687, 719, 756, 776, 790, 794, 802, 829, 859, 882, 890, 895, 910, 932, 944, 974, 981, 1027, 1040, 1050, 1056, 1059, 1067, 1094, 1102, 1132, 1134, 1167, 1182, 1194, 1201, 1251, 1262, 1274, 1281, 1295, 1307, 1315, 1327, 1353, 1361, 1377, 1387, 1390, 1392, 1395, 1415, 1436, 1483, 1489, 1490, 1493, 1497, 1501, 1513, 1526, 1588, 1649, 1682, 1752, 3014, 3020, 3025, 3027, 3032, 3071, 3074, 3075, 3077, 3084, 3093, 3096, 3136, 3174, 3195, 3212, 3500, 3539, 3610
Zero-point energy: 839 kJ/mol
Entropy at 298.15 K (vibrations below 60 cm^-1 counted as 60): 523.2 J/(mol K)
Rotational constants (GHz): 0.705, 0.298, 0.236

O=C(Nc1cccc2c1ccc1ccccc12)N1CCCNC1, C19H19N3O

42
O=C(Nc1cccc2c1ccc1ccccc12)N1CCCNC1
O -3.53 0.96 1.51
C -2.62 0.88 0.71
N -1.47 0.16 1.04
C -0.74 -0.72 0.21
C -1.28 -1.25 -0.95
C -0.52 -2.13 -1.73
C 0.75 -2.50 -1.34
C 1.32 -2.00 -0.16
C 0.57 -1.07 0.61
C 1.15 -0.51 1.79
C 2.40 -0.87 2.20
C 3.17 -1.82 1.47
C 4.45 -2.19 1.91
C 5.21 -3.10 1.21
C 4.70 -3.66 0.03
C 3.44 -3.31 -0.42
C 2.65 -2.38 0.28
N -2.63 1.47 -0.53
C -3.81 2.28 -0.83
C -3.59 3.73 -0.39
C -2.30 4.26 -1.01
N -1.15 3.40 -0.76
C -1.41 2.03 -1.13
H -1.54 -0.14 2.00
H -2.28 -0.97 -1.25
H -0.95 -2.53 -2.64
H 1.30 -3.20 -1.96
H 0.60 0.23 2.35
H 2.83 -0.43 3.09
H 4.83 -1.75 2.83
H 6.19 -3.38 1.56
H 5.29 -4.37 -0.53
H 3.08 -3.76 -1.33
H -4.67 1.84 -0.34
H -3.96 2.24 -1.91
H -3.53 3.75 0.70
H -4.45 4.34 -0.69
H -2.08 5.26 -0.65
H -2.42 4.33 -2.10
H -0.90 3.44 0.22
H -0.56 1.42 -0.86
H -1.55 1.99 -2.21

Frequencies (harmonic, cm-1): 13, 36, 47, 71, 89, 95, 108, 172, 181, 214, 238, 258, 279, 284, 348, 406, 411, 420, 434, 456, 469, 487, 489, 500, 519, 557, 572, 587, 598, 609, 632, 664, 718, 722, 734, 760, 762, 768, 791, 808, 818, 838, 841, 865, 881, 884, 887, 909, 916, 942, 968, 984, 986, 992, 999, 1018, 1042, 1054, 1072, 1091, 1098, 1148, 1156, 1176, 1186, 1189, 1202, 1217, 1221, 1234, 1249, 1267, 1284, 1303, 1319, 1326, 1356, 1366, 1368, 1380, 1390, 1399, 1413, 1419, 1454, 1458, 1463, 1480, 1484, 1484, 1492, 1498, 1502, 1506, 1541, 1569, 1623, 1645, 1658, 1669, 1734, 3025, 3032, 3041, 3053, 3091, 3100, 3147, 3174, 3176, 3179, 3187, 3189, 3202, 3208, 3209, 3213, 3226, 3512, 3586
Zero-point energy: 920 kJ/mol
Entropy at 298.15 K (vibrations below 60 cm^-1 counted as 60): 571.0 J/(mol K)
Rotational constants (GHz): 0.678, 0.126, 0.121

O=C(Nc1cccc2c3c(ccc12)NCC3)[C@@H]1CCCOCC1, C19H22N2O2

45
O=C(Nc1cccc2c3c(ccc12)NCC3)[C@@H]1CCCOCC1
O 1.20 1.99 -2.96
C 0.23 1.48 -2.43
N 0.22 0.95 -1.17
C 1.27 0.87 -0.25
C 2.47 1.53 -0.44
C 3.48 1.45 0.53
C 3.32 0.71 1.68
C 2.10 0.02 1.90
C 1.90 -0.76 3.05
C 0.71 -1.41 3.27
C -0.34 -1.36 2.33
C -0.15 -0.62 1.18
C 1.06 0.09 0.93
N 0.69 -2.05 4.52
C 2.10 -2.18 4.93
C 2.79 -0.98 4.25
C -1.09 1.34 -3.19
C -2.31 1.93 -2.42
C -3.60 1.14 -2.60
C -3.58 -0.17 -1.80
O -2.27 -0.63 -1.49
C -1.54 -1.14 -2.59
C -1.30 -0.10 -3.68
H -0.66 0.53 -0.90
H 2.61 2.11 -1.33
H 4.41 1.98 0.36
H 4.10 0.66 2.42
H -1.27 -1.88 2.50
H -0.96 -0.62 0.47
H 0.16 -2.91 4.55
H 2.53 -3.11 4.55
H 2.19 -2.16 6.01
H 3.82 -1.20 3.99
H 2.78 -0.10 4.90
H -0.93 1.94 -4.08
H -2.09 2.00 -1.35
H -2.46 2.95 -2.76
H -3.78 0.95 -3.66
H -4.44 1.74 -2.26
H -4.13 -0.96 -2.31
H -4.04 -0.01 -0.82
H -0.60 -1.49 -2.17
H -2.07 -2.00 -3.01
H -2.12 -0.10 -4.39
H -0.41 -0.40 -4.25

Frequencies (harmonic, cm-1): 18, 33, 64, 66, 80, 95, 119, 150, 178, 193, 207, 222, 251, 277, 291, 303, 318, 330, 349, 380, 452, 465, 468, 475, 510, 532, 552, 572, 584, 614, 646, 663, 668, 691, 711, 741, 762, 780, 783, 792, 816, 829, 841, 852, 861, 880, 897, 907, 911, 916, 954, 965, 968, 980, 988, 1036, 1040, 1044, 1059, 1083, 1085, 1091, 1110, 1156, 1161, 1170, 1188, 1197, 1201, 1224, 1232, 1239, 1245, 1269, 1272, 1287, 1292, 1306, 1319, 1327, 1340, 1347, 1356, 1368, 1377, 1392, 1395, 1397, 1407, 1424, 1436, 1457, 1459, 1490, 1490, 1504, 1508, 1512, 1512, 1526, 1527, 1558, 1599, 1634, 1643, 1678, 1745, 3006, 3015, 3016, 3029, 3049, 3052, 3056, 3078, 3083, 3088, 3098, 3100, 3106, 3112, 3112, 3180, 3180, 3196, 3198, 3258, 3572, 3581
Zero-point energy: 1010 kJ/mol
Entropy at 298.15 K (vibrations below 60 cm^-1 counted as 60): 589.1 J/(mol K)
Rotational constants (GHz): 0.492, 0.157, 0.126

O=C(Nc1cccc2cc[nH]c12)c1cccc2ncnnc12, C16H11N5O

33
O=C(Nc1cccc2cc[nH]c12)c1cccc2ncnnc12
O -0.51 0.63 1.84
C 0.20 0.17 0.95
N -0.23 -0.18 -0.28
C -1.53 -0.17 -0.82
C -1.76 -1.01 -1.90
C -2.99 -1.03 -2.57
C -4.03 -0.20 -2.18
C -3.83 0.65 -1.09
C -4.66 1.63 -0.45
C -3.91 2.17 0.56
N -2.66 1.62 0.57
C -2.59 0.66 -0.41
C 1.68 -0.02 1.22
C 2.10 0.37 2.47
C 3.45 0.25 2.88
C 4.40 -0.27 2.05
C 4.01 -0.69 0.76
N 4.93 -1.21 -0.08
C 4.48 -1.58 -1.26
N 3.20 -1.49 -1.71
N 2.31 -0.99 -0.91
C 2.66 -0.57 0.34
H 0.49 -0.58 -0.88
H -0.96 -1.66 -2.23
H -3.12 -1.71 -3.41
H -4.97 -0.21 -2.71
H -5.67 1.89 -0.71
H -4.18 2.92 1.28
H -1.98 1.65 1.31
H 1.36 0.78 3.14
H 3.72 0.58 3.88
H 5.43 -0.38 2.33
H 5.18 -2.00 -1.96

Frequencies (harmonic, cm-1): 18, 36, 61, 97, 108, 163, 181, 193, 214, 234, 251, 296, 300, 398, 401, 448, 467, 472, 516, 520, 547, 558, 579, 582, 608, 612, 658, 680, 685, 705, 738, 749, 762, 790, 801, 820, 825, 848, 867, 874, 875, 891, 916, 930, 964, 967, 974, 1018, 1023, 1043, 1062, 1084, 1086, 1098, 1136, 1157, 1177, 1196, 1231, 1244, 1278, 1289, 1306, 1314, 1329, 1375, 1387, 1410, 1442, 1461, 1463, 1469, 1516, 1527, 1556, 1562, 1611, 1626, 1630, 1642, 1678, 1716, 3174, 3189, 3198, 3206, 3213, 3216, 3220, 3250, 3268, 3410, 3556
Zero-point energy: 653 kJ/mol
Entropy at 298.15 K (vibrations below 60 cm^-1 counted as 60): 529.6 J/(mol K)
Rotational constants (GHz): 0.668, 0.163, 0.133